**Conformers of Cc1c(NO)nc(C(F)F)c2n[nH]c(O)c12 (calculated, gas phase, atoms numbered as in the SMILES, hydrogens last, ±0.1 kcal/mol)**

| conformer | shape | relative energy (kcal/mol) |
| --- | --- | --- |
| 1 | C2-C3-N4-O5 65°; C3-N4-O5-H21 -133°; N6-C7-C8-F9 121°; N13-C14-O15-H24 170° | 0.00 |
| 2 | C2-C3-N4-O5 129°; C3-N4-O5-H21 46°; N6-C7-C8-F9 120°; N13-C14-O15-H24 -179°; hydrogen bond O5-H···N6 2.20 Å | 1.39 |
| 3 | C2-C3-N4-O5 68°; C3-N4-O5-H21 54°; N6-C7-C8-F9 119°; N13-C14-O15-H24 176° | 1.41 |
| 4 | C2-C3-N4-O5 135°; C3-N4-O5-H21 43°; N6-C7-C8-F9 -69°; N13-C14-O15-H24 -179°; hydrogen bond O5-H···N6 2.14 Å | 1.64 |
| 5 | C2-C3-N4-O5 63°; C3-N4-O5-H21 -129°; N6-C7-C8-F9 -68°; N13-C14-O15-H24 -6° | 3.41 |